Conformers of CCC1Cc2nc(S(C)(=O)=O)[nH]c2C1, computed (gas phase, atoms numbered as in the SMILES, hydrogens last, ±0.1 kcal/mol)

conformer,shape,relative energy (kcal/mol)
1,C1-C2-C3-C4 63°; N6-C7-S8-C9 -56°,0.00
2,C1-C2-C3-C4 61°; N6-C7-S8-C9 57°,0.02
3,C1-C2-C3-C4 175°; N6-C7-S8-C9 -56°,0.03
4,C1-C2-C3-C4 69°; N6-C7-S8-C9 57°,0.63
5,C1-C2-C3-C4 60°; N6-C7-S8-C9 56°,0.65